# Reaction energies (calculated, isolated molecules, 298.15 K, ±1 kcal/mol)

reaction: heat of reaction (kcal/mol) | Gibbs energy of reaction (kcal/mol) | log10 K
C[Si](C)(C)C(O)Cc1ccc(C(F)(F)F)cc1 + chlorine, ClCl -> C[Si](C)(C)C(O)(Cl)Cc1ccc(C(F)(F)F)cc1 + hydrogen chloride, Cl: -36.0 | -34.6 | 25.4
C[Si](C)(C)C(O)Cc1ccc(C(F)(F)F)cc1 + chlorine, ClCl -> C[Si](C)(C)C(O)Cc1ccc(C(F)(F)F)cc1Cl + hydrogen chloride, Cl: -29.1 | -28.2 | 20.7